**Calculated electron affinities of radicals (gas phase, 298.15 K, machine-learned potential, ±0.02 eV)**

| radical | anion | electron affinity (eV) |
| --- | --- | --- |
| C1=CN=C[N]1 | c1c[n-]cn1 | 2.611 |
| CCc1cnc([O])cn1 | CCc1cnc([O-])cn1 | 2.883 |
| [NH]c1cc(C=O)on1 | [NH-]c1cc(C=O)on1 | 2.426 |
| [O]Cc1ccc(O)o1 | [O-]Cc1ccc(O)o1 | 2.167 |
| [O]c1ccc(CO)o1 | [O-]c1ccc(CO)o1 | 1.973 |
| C=COC(=O)[CH]C(N)=O | C=COC(=O)[CH-]C(N)=O | 2.999 |
| C=COC(=O)CC([NH])=O | C=COC(=O)CC([NH-])=O | 3.232 |
| CSCCC[CH]C(C)=O | CSCCC[CH-]C(C)=O | 1.877 |
| [CH2]C(=O)CCCCSC | [CH2-]C(=O)CCCCSC | 2.080 |